# Computed enthalpies of isomers of C13H25N7O3 (isolated molecules, 298.15 K, from a machine-learned potential, ±1.4 kJ/mol)

isomer: enthalpy above the lowest of these (kJ/mol)
- CC(=O)N[C@H]1C[C@H](NO)[C@@H](O)[C@](Cc2nnn(C)n2)(N(C)C)C1: 32.0
- CC(=O)N[C@H]1C[C@H](NO)[C@H](O)[C@](Cc2nnn(C)n2)(N(C)C)C1: 28.0
- CC(=O)N[C@H]1C[C@@H](NO)[C@H](O)[C@](Cc2nnn(C)n2)(N(C)C)C1: 13.6
- CC(=O)N[C@H]1C[C@H](NO)[C@H](O)[C@@](Cc2nnn(C)n2)(N(C)C)C1: 0.0